**Enthalpies of isomers of C4H5BO3 (computed, gas phase, 298.15 K, machine-learned potential, ±0.18 kcal/mol)**

isomer: ΔH relative to the lowest isomer listed (kcal/mol)
O=C=C/C=C\B(O)O: 0.2
O=C=C/C=C/B(O)O: 0.0